Electron affinities of radicals (computed, isolated molecules, 298.15 K, from a machine-learned potential, ±1.9 kJ/mol)

{"radical": "Cc1cnnnc1[O]", "anion": "Cc1cnnnc1[O-]", "electron_affinity_kj_per_mol": 355.7}